Distorted molecules, calculated positions (Å) and forces (eV/Å, ±0.009). Atoms in the order of the SMILES, hydrogens last

## C=CC/C(=N\O)c1ccc(C)cc1

Energy above the relaxed shape: 4.631 eV

Positions:
C1 0.745 -1.962 3.221
C2 -0.410 -1.477 2.645
C3 -0.818 0.014 2.396
C4 -1.344 0.053 0.918
N5 -2.577 -0.137 0.742
O6 -3.281 -0.558 1.860
C7 -0.581 0.308 -0.060
C8 0.858 0.047 -0.162
C9 1.728 0.408 -1.203
C10 1.054 0.831 -2.304
C11 1.905 1.124 -3.634
C12 -0.198 1.219 -2.435
C13 -1.040 0.892 -1.317
H14 1.622 -1.238 3.400
H15 1.012 -2.828 3.502
H16 -1.518 -2.105 2.660
H17 -1.506 0.361 3.007
H18 0.136 0.384 2.421
H19 -4.185 -0.575 1.570
H20 1.379 -0.392 0.734
H21 2.823 0.168 -1.265
H22 2.162 0.266 -4.296
H23 1.615 2.086 -4.122
H24 2.983 1.287 -3.384
H25 -0.639 1.623 -3.224
H26 -2.072 1.072 -1.368

Forces:
C1 -1.566 8.784 -2.701
C2 -3.489 -1.931 2.347
C3 3.112 -4.981 -4.778
C4 -4.257 -1.709 10.532
N5 -2.451 -0.696 -1.578
O6 0.753 0.391 0.838
C7 8.641 3.026 -11.990
C8 0.637 -0.103 3.067
C9 -1.021 -1.684 1.108
C10 5.224 1.604 -5.462
C11 1.814 0.114 1.213
C12 -3.087 -2.482 6.307
C13 1.193 -0.222 0.690
H14 -1.467 -0.706 -0.522
H15 0.930 -6.597 1.673
H16 3.661 0.996 -0.310
H17 -2.921 1.511 3.043
H18 1.911 2.369 0.253
H19 -0.396 0.021 -0.362
H20 -0.804 0.357 -0.811
H21 -1.417 0.276 0.438
H22 -1.520 0.416 0.020
H23 -0.160 -1.215 -0.001
H24 -0.664 0.419 0.566
H25 -1.376 1.565 -3.429
H26 -1.278 0.477 -0.149

## O=C(Cc1cccs1)SCC(F)F

Energy above the relaxed shape: 1.550 eV

Positions:
O1 -1.605 -1.069 -0.861
C2 -0.433 -0.883 -1.075
C3 0.668 -1.739 -0.477
C4 0.963 -1.291 0.922
C5 2.081 -0.640 1.366
C6 1.867 -0.426 2.643
C7 0.859 -0.740 3.328
S8 -0.170 -1.511 2.198
S9 0.178 0.452 -2.069
C10 -1.392 1.240 -2.447
C11 -1.876 2.106 -1.311
F12 -3.087 2.624 -1.643
F13 -1.031 3.154 -1.131
H14 1.577 -1.654 -1.072
H15 0.322 -2.772 -0.502
H16 2.912 -0.398 0.721
H17 2.808 0.183 3.289
H18 0.551 -0.636 4.355
H19 -1.245 1.860 -3.329
H20 -2.130 0.468 -2.648
H21 -1.974 1.574 -0.367

Forces:
O1 0.032 0.014 -0.018
C2 -0.037 -0.042 0.006
C3 -0.134 -0.048 -0.017
C4 -0.623 -0.514 -0.878
C5 -0.835 -1.524 -4.535
C6 10.406 6.382 5.669
C7 -5.494 -2.163 1.924
S8 -1.093 -0.671 -0.566
S9 0.018 0.000 -0.003
C10 -0.021 0.006 0.002
C11 0.023 -0.004 0.030
F12 -0.010 0.006 -0.010
F13 -0.016 -0.011 -0.007
H14 0.021 0.003 -0.007
H15 -0.003 0.007 -0.015
H16 0.044 0.111 0.349
H17 -2.609 -1.688 -1.799
H18 0.314 0.127 -0.108
H19 0.002 0.003 -0.010
H20 0.009 0.004 -0.001
H21 0.003 0.003 -0.006

## O=C[C@H]1C=CCC[C@H]1[C@H]1CO1

Energy above the relaxed shape: 4.567 eV

Positions:
O1 -0.939 1.723 -2.631
C2 -0.199 1.834 -1.535
C3 -0.697 1.148 -0.235
C4 -1.909 0.381 -0.259
C5 -1.923 -0.976 0.289
C6 -0.900 -1.373 1.544
C7 -0.102 -0.311 1.716
C8 0.469 0.360 0.557
C9 1.143 -0.608 -0.407
C10 2.544 -0.276 -1.298
O11 2.349 -1.188 -0.053
H12 0.628 2.389 -1.384
H13 -0.952 1.938 0.372
H14 -2.549 0.547 -1.166
H15 -2.848 -1.462 0.208
H16 -1.609 -1.651 2.244
H17 -0.534 -2.192 0.878
H18 -0.588 0.427 2.346
H19 0.783 -0.759 2.238
H20 1.264 1.090 0.824
H21 0.513 -1.291 -0.988
H22 2.732 -0.772 -2.127
H23 2.868 0.729 -0.999

Forces:
O1 4.210 1.008 4.889
C2 -7.883 -4.043 -3.637
C3 3.078 -0.655 -0.407
C4 -1.025 -6.155 -1.495
C5 0.667 5.530 1.059
C6 -6.063 -4.460 -7.959
C7 5.424 3.252 3.981
C8 0.548 1.912 -3.621
C9 1.673 0.001 -2.726
C10 -4.475 1.700 7.982
O11 1.093 1.024 -1.069
H12 3.010 2.165 -0.375
H13 -0.046 2.546 1.651
H14 0.138 0.065 1.241
H15 -0.970 -1.109 -0.280
H16 -0.581 -0.866 1.831
H17 0.687 -0.219 1.746
H18 0.167 0.224 0.337
H19 -0.237 1.039 0.406
H20 -0.578 -0.351 0.217
H21 -0.116 0.278 0.367
H22 0.821 -2.068 -3.662
H23 0.456 -0.818 -0.476

## COc1ccc(CSSCC(F)F)cc1

Energy above the relaxed shape: 0.815 eV

Positions:
C1 0.133 -3.817 1.058
O2 0.816 -2.657 1.464
C3 0.918 -1.653 0.587
C4 1.665 -0.562 0.967
C5 1.780 0.566 0.163
C6 1.211 0.544 -1.119
C7 1.201 1.832 -1.972
S8 0.082 3.086 -1.363
S9 -1.752 2.254 -1.468
C10 -1.860 1.487 0.120
C11 -2.029 2.439 1.215
F12 -3.133 3.115 1.179
F13 -2.017 1.745 2.439
C14 0.459 -0.553 -1.510
C15 0.308 -1.688 -0.665
H16 0.185 -4.522 1.848
H17 0.596 -4.208 0.241
H18 -0.889 -3.582 0.876
H19 2.059 -0.521 1.954
H20 2.230 1.467 0.510
H21 0.996 1.610 -2.976
H22 2.264 2.284 -1.996
H23 -2.851 0.893 0.092
H24 -1.062 0.717 0.368
H25 -1.161 3.167 1.271
H26 0.053 -0.601 -2.567
H27 -0.169 -2.573 -1.022

Forces:
C1 -0.629 1.335 1.667
O2 0.464 -0.222 1.163
C3 -0.617 -0.509 -1.062
C4 0.168 1.514 0.215
C5 -0.671 -1.093 -0.655
C6 -0.527 1.289 -0.345
C7 2.384 -0.820 1.428
S8 0.250 0.895 0.052
S9 0.243 -0.028 -0.546
C10 -1.540 -3.303 0.250
C11 3.489 0.597 2.260
F12 -2.090 0.945 -0.286
F13 -0.074 0.300 -0.924
C14 -0.132 -1.147 -1.103
C15 0.712 1.390 -0.594
H16 0.138 -0.443 0.847
H17 1.103 -1.242 -2.541
H18 -0.907 0.048 -0.355
H19 0.320 -0.201 0.607
H20 0.470 0.334 0.294
H21 -0.549 -0.360 -1.418
H22 -1.662 -0.350 0.317
H23 1.370 0.706 -0.096
H24 -0.762 1.188 -0.508
H25 -0.900 -0.776 -0.011
H26 0.356 0.145 1.496
H27 -0.404 -0.193 -0.155

## C/C(=C/c1ccncc1)C(C)C

Energy above the relaxed shape: 0.387 eV

Positions:
C1 -2.273 1.510 0.257
C2 -1.027 0.683 0.100
C3 -0.665 0.268 -1.125
C4 0.509 -0.533 -1.505
C5 0.942 -1.663 -0.810
C6 2.049 -2.365 -1.268
N7 2.749 -2.035 -2.356
C8 2.325 -0.961 -3.029
C9 1.256 -0.284 -2.595
C10 -0.230 0.406 1.353
C11 0.033 1.687 2.146
C12 -0.927 -0.627 2.241
H13 -2.929 1.089 1.022
H14 -2.829 1.558 -0.677
H15 -2.035 2.527 0.567
H16 -1.282 0.584 -1.962
H17 0.411 -2.014 0.063
H18 2.388 -3.246 -0.736
H19 2.892 -0.699 -3.913
H20 0.938 0.658 -3.249
H21 0.737 0.002 1.054
H22 -0.890 2.095 2.560
H23 0.495 2.452 1.522
H24 0.704 1.476 2.979
H25 -1.105 -1.560 1.708
H26 -1.891 -0.255 2.590
H27 -0.318 -0.842 3.119

Forces:
C1 -0.025 -0.049 -0.007
C2 0.048 -0.009 0.007
C3 0.014 0.103 -0.209
C4 -0.580 -1.189 1.976
C5 -0.207 -0.219 0.433
C6 0.080 -0.050 -0.035
N7 0.379 -0.403 0.026
C8 1.568 -1.706 0.119
C9 -1.863 5.406 -3.744
C10 0.009 0.005 0.011
C11 -0.002 -0.017 0.016
C12 -0.014 0.013 -0.026
H13 0.008 0.007 -0.013
H14 0.005 0.002 0.006
H15 0.012 0.015 0.000
H16 0.034 -0.014 0.009
H17 0.031 -0.050 0.022
H18 -0.010 0.018 -0.001
H19 -0.162 0.114 0.046
H20 0.659 -1.973 1.366
H21 -0.003 -0.003 0.002
H22 0.010 -0.003 -0.004
H23 0.003 0.004 -0.001
H24 -0.011 0.006 -0.014
H25 0.003 -0.005 -0.001
H26 0.000 0.005 0.004
H27 0.011 -0.006 0.012

## C=C(/C=C\c1ccc(C#N)cc1)OC(F)(F)F

Energy above the relaxed shape: 8.868 eV

Positions:
C1 -2.002 -1.642 -2.590
C2 -1.571 -0.828 -1.740
C3 -2.313 -0.106 -0.760
C4 -1.863 0.758 0.355
C5 -0.417 0.777 1.112
C6 0.099 -0.416 1.267
C7 1.492 -0.482 1.847
C8 1.843 0.803 2.166
C9 3.164 0.951 3.035
N10 4.178 0.950 3.552
C11 1.210 1.848 2.072
C12 -0.212 1.895 1.653
O13 -0.114 -0.324 -1.730
C14 0.629 -1.241 -2.309
F15 0.953 -2.331 -2.022
F16 0.669 -1.028 -3.646
F17 1.938 -0.623 -1.970
H18 -3.213 -1.830 -2.407
H19 -1.508 -2.074 -3.497
H20 -3.403 0.193 -0.928
H21 -2.803 1.177 0.923
H22 -0.012 -1.350 0.969
H23 1.955 -1.215 2.147
H24 1.544 2.826 2.509
H25 -0.748 2.848 1.223

Forces:
C1 -5.144 -4.169 -3.967
C2 4.141 4.627 3.266
C3 -0.775 4.701 4.123
C4 -1.232 -3.299 -1.354
C5 -10.223 -3.674 -5.651
C6 8.679 -1.610 3.231
C7 -9.191 8.474 -3.771
C8 9.600 -6.940 4.259
C9 -3.712 -0.692 -3.280
N10 1.979 0.133 1.314
C11 -7.753 12.043 0.642
C12 5.183 7.073 0.746
O13 -4.949 -2.746 0.867
C14 6.426 11.609 -3.089
F15 -1.475 -9.665 2.393
F16 -1.325 -1.180 -0.302
F17 -0.228 0.720 -0.121
H18 3.403 0.167 -0.855
H19 -0.532 0.435 1.284
H20 1.517 -1.264 -0.243
H21 2.235 -0.368 -1.086
H22 -2.561 -3.600 -1.996
H23 4.593 -7.681 2.459
H24 0.232 -1.236 -0.564
H25 1.112 -1.857 1.688

## COc1ccc(/C=C/C(C)=O)cc1

Energy above the relaxed shape: 1.194 eV

Positions:
C1 4.007 -2.431 -1.088
O2 3.766 -1.100 -0.668
C3 2.476 -0.749 -0.449
C4 2.271 0.572 -0.033
C5 0.996 1.032 0.220
C6 -0.119 0.192 0.068
C7 -1.488 0.631 0.323
C8 -1.880 1.852 0.720
C9 -3.318 2.364 0.997
C10 -4.374 1.199 0.764
O11 -3.557 3.366 1.298
C12 0.106 -1.118 -0.348
C13 1.387 -1.599 -0.608
H14 3.656 -3.147 -0.342
H15 5.082 -2.519 -1.197
H16 3.523 -2.636 -2.044
H17 3.132 1.214 0.084
H18 0.864 2.055 0.541
H19 -2.246 -0.129 0.166
H20 -1.174 2.653 0.891
H21 -5.327 1.654 1.007
H22 -4.390 0.847 -0.268
H23 -4.206 0.334 1.406
H24 -0.738 -1.783 -0.474
H25 1.516 -2.620 -0.929

Forces:
C1 -0.014 0.025 0.039
O2 0.060 -0.047 -0.025
C3 -0.070 0.006 0.013
C4 -0.013 -0.013 -0.004
C5 0.031 -0.037 -0.005
C6 0.057 0.008 -0.009
C7 -0.412 0.234 0.108
C8 -0.391 0.990 0.316
C9 4.059 -17.656 -5.321
C10 -0.043 1.069 0.292
O11 -3.602 15.226 4.587
C12 0.007 0.020 0.006
C13 0.029 0.021 -0.004
H14 0.007 0.006 -0.013
H15 0.009 -0.002 -0.005
H16 -0.007 0.000 -0.009
H17 0.007 0.008 0.002
H18 -0.015 0.012 0.002
H19 -0.008 -0.014 -0.004
H20 0.334 -0.022 -0.037
H21 -0.288 -0.192 -0.028
H22 0.131 0.186 0.031
H23 0.145 0.182 0.064
H24 -0.009 -0.004 0.001
H25 -0.003 -0.006 0.000